Distorted molecules: computed positions (Å), displacements from the relaxed shape (Å), forces (kJ/mol/Å, ±0.9) and work on the way back, half of force times distance (kJ/mol); atoms in the order of the SMILES, hydrogens last

**CC(=O)O[C@](N)(C#N)Cc1ccccc1**

atom x y z dx dy dz Fx Fy Fz work
C1 -0.492 -2.802 2.202 0.078 0.024 0.023 -21.8 -245.0 -786.4 12.8
C2 -0.087 -1.507 2.198 -0.042 -0.073 -0.154 496.4 332.6 537.2 63.9
O3 0.799 -1.192 3.139 0.096 -0.126 -0.081 -287.7 27.1 -389.4 -0.3
O4 -0.698 -0.736 1.379 -0.173 -0.117 -0.005 144.3 304.8 18.6 30.4
C5 0.048 0.781 1.526 0.130 0.008 0.117 -868.3 196.2 -429.5 80.8
N6 1.299 0.877 1.260 -0.021 -0.089 -0.060 198.0 206.9 790.4 35.0
C7 -0.661 1.489 2.661 -0.066 0.105 0.005 65.7 114.6 371.9 -4.8
N8 -1.031 2.100 3.643 0.033 0.200 0.066 121.6 -247.9 -429.1 36.9
C9 -0.722 1.497 0.188 0.084 0.076 -0.032 -257.1 -146.5 116.5 18.2
C10 -0.220 0.816 -1.183 0.084 -0.106 -0.077 511.8 1339.6 750.7 78.4
C11 -0.841 -0.102 -1.727 -0.010 0.136 -0.048 -610.3 -1044.3 -273.2 61.4
C12 -0.386 -0.709 -2.872 -0.035 -0.003 0.023 297.2 272.7 -317.2 9.3
C13 0.661 -0.011 -3.730 -0.004 0.012 -0.174 -354.5 -147.6 465.1 40.6
C14 1.135 1.069 -3.157 -0.059 -0.065 -0.162 331.4 740.5 506.1 74.8
C15 0.804 1.731 -1.682 0.095 0.127 0.097 -577.3 -1452.2 -810.5 158.9
H16 -0.173 -3.251 1.074 0.090 -0.040 -0.135 -76.5 69.8 299.3 25.0
H17 -1.495 -2.760 2.177 0.163 0.052 -0.027 -363.6 -44.4 -20.5 30.5
H18 -0.184 -3.315 2.950 0.000 0.140 -0.023 228.0 -332.9 432.0 28.3
H19 1.700 0.526 2.137 -0.099 0.008 0.049 97.3 31.3 -9.3 4.9
H20 1.760 0.446 0.613 0.089 -0.181 0.178 217.9 -279.4 -544.4 13.5
H21 -1.878 1.376 0.313 -0.008 0.159 -0.020 179.8 -53.8 -17.2 4.8
H22 -0.731 2.629 0.311 -0.078 0.133 0.006 115.9 -132.8 -51.6 13.5
H23 -1.706 -0.739 -1.148 -0.086 0.031 0.018 203.0 190.7 -123.9 6.9
H24 -0.663 -1.538 -3.420 0.110 0.062 -0.089 -153.4 -187.0 -0.8 14.2
H25 1.023 -0.402 -4.589 -0.013 -0.016 -0.086 76.8 -112.3 -241.8 -10.8
H26 1.945 1.823 -3.366 -0.034 0.148 0.140 -53.3 -149.2 -162.0 21.5
H27 1.152 2.520 -1.369 0.034 0.011 -0.021 338.7 748.6 319.0 -6.5

Sum of the work: 842.3 kJ/mol. Energy above the relaxed shape: 873.3 kJ/mol

**C=CCC(=O)Cl**

atom x y z dx dy dz Fx Fy Fz work
C1 1.190 1.385 -0.543 -0.018 0.015 0.033 -185.9 -90.9 -286.3 3.7
C2 0.356 0.353 -0.704 -0.016 0.001 0.053 91.0 142.2 -97.2 3.2
C3 0.062 -0.607 0.355 0.017 0.029 0.037 -22.4 -150.5 -219.2 6.4
C4 -1.384 -0.767 0.535 0.053 -0.004 -0.013 -371.6 210.9 -132.4 9.4
O5 -2.314 -0.214 -0.081 -0.003 0.026 -0.026 300.2 -165.8 150.3 4.6
Cl6 -1.747 -1.798 1.861 0.058 0.078 -0.042 -33.6 -72.4 72.7 5.3
H7 1.373 2.081 -1.337 -0.059 0.022 0.040 2.7 10.2 -25.1 0.5
H8 1.667 1.536 0.315 -0.023 -0.005 -0.062 182.0 64.7 337.5 12.7
H9 -0.089 0.271 -1.683 0.019 0.069 0.032 -35.0 -39.1 7.0 1.6
H10 0.536 -0.376 1.244 0.024 -0.005 -0.022 75.1 50.7 184.6 1.3
H11 0.412 -1.627 0.085 0.012 0.012 0.016 -2.5 40.1 8.1 -0.3

Sum of the work: 48.4 kJ/mol. Energy above the relaxed shape: 47.5 kJ/mol

**COC(=O)CC(=O)CC(=O)OC**

atom x y z dx dy dz Fx Fy Fz work
C1 -0.085 0.301 -3.484 -0.008 0.027 -0.006 -69.5 -70.2 130.2 1.1
O2 -0.953 -0.206 -2.427 -0.007 -0.010 0.013 -25.7 70.9 -81.5 0.8
C3 -0.356 -0.907 -1.484 -0.020 -0.009 -0.001 58.2 -3.8 48.8 0.6
O4 0.821 -1.175 -1.473 -0.022 -0.022 0.013 12.1 -0.3 -17.5 0.2
C5 -1.327 -1.363 -0.437 -0.001 -0.001 0.012 -96.8 76.6 -54.9 0.3
C6 -0.762 -1.807 0.848 -0.047 0.004 -0.014 162.0 -16.1 110.2 4.6
O7 -1.170 -2.787 1.426 -0.004 -0.016 -0.018 -29.9 2.3 -7.0 -0.1
C8 0.449 -1.058 1.441 -0.009 -0.002 -0.016 -136.1 76.7 28.4 -0.3
C9 0.309 0.467 1.450 -0.015 0.024 0.009 256.5 -398.6 236.6 5.6
O10 -0.234 1.065 0.629 0.034 -0.022 0.018 -249.0 286.5 -320.5 10.3
O11 1.008 1.004 2.459 0.027 0.016 -0.011 -45.1 -145.2 -7.1 1.7
C12 0.942 2.372 2.441 -0.012 -0.050 -0.058 154.1 285.0 285.4 16.3
H13 0.371 -0.520 -3.945 -0.043 0.041 0.024 64.5 -109.6 -74.9 4.5
H14 -0.687 0.831 -4.167 0.031 0.024 0.004 -78.8 52.1 -49.5 0.7
H15 0.666 0.909 -3.065 -0.009 -0.029 -0.005 72.3 75.1 50.9 1.5
H16 -1.865 -2.199 -0.850 0.030 0.000 0.000 -43.0 -27.3 -13.3 0.6
H17 -2.041 -0.544 -0.225 -0.021 0.004 0.026 27.2 -39.9 -24.5 0.7
H18 1.292 -1.300 0.845 -0.040 -0.008 0.001 79.4 -9.9 -74.1 1.6
H19 0.647 -1.408 2.427 0.020 0.008 -0.039 -6.6 -34.3 67.7 1.5
H20 -0.060 2.792 2.567 0.008 0.015 -0.020 7.6 -31.5 -25.0 0.0
H21 1.561 2.704 3.372 0.026 0.001 0.003 -109.2 -47.4 -153.2 1.7
H22 1.443 2.804 1.594 0.046 -0.020 0.002 -4.1 9.1 -55.2 0.2

Sum of the work: 54.2 kJ/mol. Energy above the relaxed shape: 53.9 kJ/mol

**Cc1ccc([C@H]2C(=O)NC(=O)[C@@H]2C(N)=O)cc1**

atom x y z dx dy dz Fx Fy Fz work
C1 -3.023 2.737 -2.161 -0.031 -0.004 0.071 483.9 12.5 -465.2 24.0
C2 -2.077 1.903 -1.365 0.070 0.060 0.009 -252.0 -207.9 -89.8 15.5
C3 -1.169 2.340 -0.538 0.013 -0.033 -0.019 140.9 555.3 21.6 8.5
C4 -0.401 1.506 0.213 0.019 -0.046 -0.089 266.0 189.9 308.9 15.6
C5 -0.588 0.187 0.168 0.019 0.017 -0.117 52.1 -107.4 218.6 13.2
C6 0.339 -0.595 1.176 0.054 0.102 0.040 -86.7 -218.8 -70.6 14.9
C7 -0.349 -1.925 1.530 -0.035 0.121 0.026 -280.8 -388.5 187.9 16.1
O8 -1.497 -2.212 2.022 -0.094 0.070 0.070 511.8 156.8 -230.3 26.6
N9 0.694 -3.078 1.277 0.040 -0.062 0.026 -347.4 231.9 115.8 12.6
C10 1.791 -2.594 0.728 -0.021 -0.055 0.037 47.0 30.8 -92.6 3.1
O11 2.745 -3.260 0.430 -0.035 -0.054 0.026 165.4 -85.8 -40.3 1.1
C12 1.685 -1.140 0.404 0.055 -0.097 -0.083 -102.4 111.2 953.7 47.8
C13 2.846 -0.280 0.973 0.048 -0.074 -0.041 -1031.4 413.2 279.4 45.8
N14 3.930 -0.719 0.775 -0.087 -0.070 0.137 521.1 -741.4 -399.7 24.1
O15 2.584 0.733 1.648 -0.024 -0.069 -0.018 32.4 -47.6 -78.3 -2.0
C16 -1.694 -0.312 -0.663 -0.127 0.056 -0.095 1201.5 -1247.3 1152.4 166.0
C17 -2.220 0.483 -1.319 0.103 0.021 0.069 -677.3 1152.1 -819.1 51.0
H18 -2.352 3.644 -2.520 0.070 0.043 0.061 -149.8 -147.7 43.9 7.1
H19 -3.453 2.280 -3.116 -0.079 0.071 -0.014 104.5 8.0 110.9 4.6
H20 -3.828 3.133 -1.768 0.020 0.016 -0.097 -359.7 171.2 285.2 16.1
H21 -0.990 3.481 -0.499 0.033 0.037 -0.007 -19.7 -180.9 16.2 3.7
H22 0.326 2.019 0.996 -0.007 0.044 0.042 -125.7 -140.7 -181.3 6.5
H23 0.495 -0.164 2.258 0.009 0.014 0.182 5.3 -10.0 -247.3 22.6
H24 0.579 -4.073 1.455 0.066 -0.081 -0.007 -17.8 46.9 9.1 2.5
H25 1.598 -0.979 -0.516 0.007 -0.097 0.077 -72.8 109.3 -739.6 34.0
H26 4.700 -0.299 0.948 -0.115 -0.124 -0.073 582.5 380.4 192.0 64.1
H27 4.087 -1.580 0.284 -0.025 0.018 -0.023 -48.2 -42.6 -9.3 -0.3
H28 -1.612 -1.453 -0.583 0.132 -0.018 0.005 -146.9 158.1 -84.3 11.3
H29 -2.923 0.158 -1.906 0.146 0.131 0.136 -396.0 -160.9 -347.9 63.1

Sum of the work: 719.2 kJ/mol. Energy above the relaxed shape: 672.0 kJ/mol

**CC(=O)C/C=C\[C@H]1C[C@H]1CO**

atom x y z dx dy dz Fx Fy Fz work
C1 0.819 -3.237 -1.509 0.000 0.000 0.000 20.7 2.7 -4.9 0.0
C2 0.364 -2.120 -0.610 0.000 0.000 0.000 -74.1 -70.5 -22.4 0.0
O3 1.060 -1.704 0.289 0.000 0.000 0.000 -43.6 20.6 -33.6 0.0
C4 -1.087 -1.636 -0.954 -0.078 -0.097 -0.037 523.8 710.2 252.2 59.5
C5 -1.607 -0.760 0.210 0.000 0.000 0.000 -44.8 -115.2 -68.6 0.0
C6 -1.351 0.524 0.475 0.000 0.000 0.000 17.8 -13.0 -28.3 0.0
C7 -0.468 1.406 -0.313 0.000 0.000 0.000 -2.2 1.1 2.4 0.0
C8 -0.463 2.887 -0.027 0.000 0.000 0.000 0.2 -0.2 -2.5 0.0
C9 0.731 2.067 0.347 0.000 0.000 0.000 1.3 -2.4 -0.8 0.0
C10 1.047 1.777 1.786 0.000 0.000 0.000 -1.9 3.7 1.3 0.0
O11 1.810 0.603 1.943 0.000 0.000 0.000 -0.4 -6.6 -3.2 0.0
H12 0.600 -3.005 -2.552 0.000 0.000 0.000 1.5 -0.6 1.0 0.0
H13 0.260 -4.139 -1.256 0.000 0.000 0.000 -0.4 1.9 2.0 0.0
H14 1.880 -3.420 -1.374 0.000 0.000 0.000 2.6 -4.1 -2.3 0.0
H15 -1.663 -2.355 -1.228 0.000 0.000 0.000 -353.6 -439.0 -164.1 0.0
H16 -0.868 -0.916 -1.806 0.000 0.000 0.000 -45.5 -98.5 51.1 0.0
H17 -2.262 -1.302 0.880 0.000 0.000 0.000 -6.6 11.1 15.3 0.0
H18 -1.822 0.962 1.346 0.000 0.000 0.000 3.8 -6.1 4.5 0.0
H19 -0.314 1.119 -1.344 0.000 0.000 0.000 0.5 -0.9 -3.0 0.0
H20 -0.383 3.570 -0.859 0.000 0.000 0.000 0.0 0.8 0.7 0.0
H21 -1.106 3.220 0.776 0.000 0.000 0.000 -0.9 0.4 0.7 0.0
H22 1.603 2.162 -0.287 0.000 0.000 0.000 0.0 0.6 -0.4 0.0
H23 0.119 1.729 2.367 0.000 0.000 0.000 -0.4 -0.1 0.1 0.0
H24 1.646 2.587 2.203 0.000 0.000 0.000 0.3 0.0 -0.5 0.0
H25 1.378 -0.115 1.462 0.000 0.000 0.000 1.9 4.1 3.1 0.0

Sum of the work: 59.5 kJ/mol. Energy above the relaxed shape: 54.6 kJ/mol